A distorted molecule: calculated positions (Å), displacements from the relaxed shape (Å), forces (eV/Å, ±0.009) and work on the way back, half of force times distance (eV); atoms in the order of the SMILES, hydrogens last

## C=CC[C@H](C)ON=O

Positions:
C1 0.138 -1.424 -2.200
C2 0.564 -1.292 -0.945
C3 -0.305 -0.882 0.201
C4 0.101 0.460 0.799
C5 -0.695 0.815 2.034
O6 -0.143 1.496 -0.172
N7 1.062 1.859 -0.820
O8 0.865 2.667 -1.647
H9 -0.896 -1.245 -2.460
H10 0.810 -1.712 -2.994
H11 1.610 -1.468 -0.719
H12 -0.248 -1.630 0.996
H13 -1.347 -0.818 -0.118
H14 1.172 0.465 1.015
H15 -0.538 0.066 2.808
H16 -0.329 1.979 2.496
H17 -1.758 0.855 1.800

Displacements:
C1 0.000 0.000 0.000
C2 0.000 0.000 0.000
C3 0.000 0.000 0.000
C4 0.000 0.000 0.000
C5 0.000 0.000 0.000
O6 0.000 0.000 0.000
N7 0.000 0.000 0.000
O8 0.000 0.000 0.000
H9 0.000 0.000 0.000
H10 0.000 0.000 0.000
H11 0.000 0.000 0.000
H12 0.000 0.000 0.000
H13 0.000 0.000 0.000
H14 0.000 0.000 0.000
H15 0.000 0.000 0.000
H16 0.061 0.193 0.077
H17 0.000 0.000 0.000

Forces:
C1 -0.003 -0.001 0.020
C2 0.022 0.018 0.017
C3 -0.041 -0.036 0.025
C4 0.075 0.270 0.046
C5 1.016 3.058 1.176
O6 0.000 -0.028 -0.016
N7 -0.002 -0.006 0.007
O8 0.004 -0.002 0.004
H9 -0.014 0.008 -0.007
H10 0.007 -0.006 -0.012
H11 -0.011 0.001 -0.002
H12 -0.001 -0.007 0.005
H13 -0.003 -0.006 -0.002
H14 -0.005 -0.013 -0.003
H15 0.062 0.141 0.089
H16 -1.140 -3.573 -1.403
H17 0.034 0.182 0.058

Work:
C1 0.000
C2 0.000
C3 0.000
C4 0.000
C5 0.000
O6 0.000
N7 0.000
O8 0.000
H9 0.000
H10 0.000
H11 0.000
H12 0.000
H13 0.000
H14 0.000
H15 0.000
H16 0.434
H17 0.000

Sum of the work: 0.434 eV. Energy above the relaxed shape: 0.533 eV